Computed electron affinities of radicals (isolated molecules, 298.15 K, ±2 kJ/mol):

| radical | anion | electron affinity (kJ/mol) |
| --- | --- | --- |
| C=CCOCC=CC[NH] | C=CCOCC=CC[NH-] | 117.3 |